**CH3OH on small clusters, the lowest of 8 relaxations from just above the surface (±3 kJ/mol), calculated**

on                            energy gained (kJ/mol)  outcome
block of (CaO)36              123                     reacts
a flake of graphene (C54H18)  22                      stays whole
block of (NaCl)36             43                      stays whole
block of (LiF)36              36                      stays whole
block of (MgO)36              56                      stays whole

---

**CO2 on small clusters, the lowest of 8 relaxations from just above the surface (machine-learned potential, ±3 kJ/mol)**

| on | energy gained (kJ/mol) | outcome |
| --- | --- | --- |
| block of (NaCl)36 | 26 | stays whole |
| block of (LiF)36 | 17 | stays whole |
| a flake of graphene (C54H18) | 16 | stays whole |
| block of (CaO)36 | 32 | stays whole |
| block of (MgO)36 | 33 | stays whole |

---

**H2O on small clusters, the lowest of 8 relaxations from just above the surface (machine-learned potential, ±0.6 kcal/mol)**

| on | energy gained (kcal/mol) | outcome |
| --- | --- | --- |
| block of (MgO)36 | 10.7 | stays whole |
| a flake of graphene (C54H18) | 3.2 | stays whole |
| block of (NaCl)36 | 9.1 | stays whole |
| block of (CaO)36 | 20.1 | reacts |
| block of (LiF)36 | 6.9 | stays whole |

---

**He on small clusters, the lowest of 8 relaxations from just above the surface (from a machine-learned potential, ±3 kJ/mol)**

on,energy gained (kJ/mol),outcome
block of (CaO)36,1,stays whole
a flake of graphene (C54H18),1,stays whole
block of (NaCl)36,1,stays whole
block of (LiF)36,1,stays whole
block of (MgO)36,1,stays whole

---

**SO2 on small clusters, the lowest of 8 relaxations from just above the surface (machine-learned potential, ±0.03 eV)**

| on | energy gained (eV) | outcome |
| --- | --- | --- |
| block of (NaCl)36 | 0.34 | stays whole |
| block of (MgO)36 | 1.25 | reacts |
| block of (LiF)36 | 0.24 | stays whole |
| block of (CaO)36 | 2.09 | reacts |
| a flake of graphene (C54H18) | 0.25 | stays whole |

---

**Small molecules on a block of (LiF)36, the lowest of 8 relaxations from just above the surface (±0.03 eV)**

- CH3OH: energy gained 0.38 eV, outcome stays whole
- C2H2: energy gained 0.12 eV, outcome stays whole
- Cl2: energy gained 0.17 eV, outcome stays whole
- C2H4: energy gained 0.13 eV, outcome stays whole
- N2: energy gained 0.08 eV, outcome stays whole
- Ar: energy gained 0.05 eV, outcome stays whole
- CH4: energy gained 0.08 eV, outcome stays whole
- H2: energy gained 0.04 eV, outcome stays whole
- He: energy gained 0.01 eV, outcome stays whole
- CO2: energy gained 0.18 eV, outcome stays whole
- HF: energy gained 0.37 eV, outcome stays whole
- C6H6: energy gained 0.27 eV, outcome stays whole
- H2S: energy gained 0.14 eV, outcome stays whole
- H2O: energy gained 0.30 eV, outcome stays whole
- HCN: energy gained 0.24 eV, outcome stays whole
- SO2: energy gained 0.24 eV, outcome stays whole
- Br2: energy gained 0.19 eV, outcome stays whole
- CO: energy gained 0.11 eV, outcome stays whole
- C2H6: energy gained 0.11 eV, outcome stays whole
- HCl: energy gained 0.20 eV, outcome stays whole
- Ne: energy gained 0.03 eV, outcome stays whole
- NH3: energy gained 0.40 eV, outcome stays whole